Proton affinities, calculated (gas phase, 298.15 K, machine-learned potential, ±2 kJ/mol):

CC(C)CC=CC(=O)CC=O:

ion formed,atom,proton affinity (kJ/mol)
CC(C)CC=CC(=[OH+])CC=O,O,882

CC(C)CC=CC(=O)CCN:

ion formed,atom,proton affinity (kJ/mol)
CC(C)CC=CC(=O)CC[NH3+],N,961

CC(C)CC=CC(=O)CCO:

ion formed,atom,proton affinity (kJ/mol)
CC(C)CC=CC(=[OH+])CCO,O,901